Geometry, computed (gas phase, Å, at the energy minimum)

CC(C)COC(=O)[C@@H](C)N, C7H15NO2:

Rotational constants (GHz): 2.675, 0.686, 0.613

25
CC(C)COC(=O)[C@@H](C)N C7H15NO2
H -2.587 -1.529 -2.403
C 0.889 -0.470 1.000
H -3.012 -1.968 -0.745
H -3.658 -0.493 -1.464
O 0.067 -0.873 1.785
H -2.128 1.515 -1.856
H 2.968 -0.119 0.790
O 0.798 -0.623 -0.331
C -1.274 0.840 -1.809
H 2.872 2.310 1.230
H 1.741 1.865 -0.063
H 1.143 2.195 1.569
C -2.778 -1.132 -1.404
H -1.788 0.018 0.107
C -0.387 -1.285 -0.807
H -0.115 -1.655 -1.795
N 2.483 0.192 2.783
H 2.625 -0.778 3.035
C 1.964 1.761 0.997
C 2.148 0.296 1.377
H 1.689 0.499 3.333
H -0.610 -2.124 -0.150
C -1.575 -0.345 -0.901
H -1.060 0.498 -2.824
H -0.413 1.404 -1.455

O=[N+]([O-])c1ccnc([N+](=O)[O-])c1, C5H3N3O4:

Rotational constants (GHz): 2.044, 0.619, 0.475

15
O=[N+]([O-])c1ccnc([N+](=O)[O-])c1 C5H3N3O4
O 2.499 1.192 1.691
C 1.119 0.623 -0.066
O 3.142 1.732 -0.313
O -2.852 -1.668 0.592
C -0.136 0.149 -1.879
H 0.427 0.016 1.893
C -0.888 -0.515 0.262
N -1.881 -1.168 1.135
H -1.993 -0.911 -1.533
N 2.364 1.238 0.475
C -1.107 -0.475 -1.103
C 0.242 0.039 0.833
H -0.249 0.214 -2.951
N 0.970 0.694 -1.369
O -1.658 -1.160 2.333

C#C[C@@H]1C=CCC[C@@H]1Cc1ccccc1, C15H16:

Rotational constants (GHz): 1.143, 0.383, 0.340

31
C#C[C@@H]1C=CCC[C@@H]1Cc1ccccc1 C15H16
H 0.730 0.085 2.838
C -1.454 2.675 2.847
C -0.370 1.885 3.216
H 2.462 -2.852 -2.269
C -2.275 2.267 1.802
C 0.382 0.259 -1.263
C -0.878 0.085 -1.996
C -0.605 -0.986 0.740
C -2.012 1.078 1.129
H 0.184 -2.400 -1.591
H -1.658 3.597 3.372
H 1.013 -2.945 -0.139
H 0.271 2.192 4.032
C 2.399 -0.726 -2.369
C 0.969 -2.140 -0.875
H -2.804 -0.201 -3.159
C -0.112 0.698 2.542
C -1.904 -0.071 -2.612
H 3.217 -0.627 -3.072
H -0.375 -1.782 1.452
H 1.641 1.170 -2.847
C 0.595 -0.830 -0.195
H 0.330 1.227 -0.757
H 3.125 -2.048 -0.869
H -3.121 2.873 1.511
H -2.647 0.768 0.310
C -0.928 0.279 1.489
C 1.538 0.283 -2.236
H 1.451 -0.498 0.403
C 2.306 -2.008 -1.595
H -1.472 -1.309 0.162